Isomers, calculated (isolated molecules, 298.15 K):

C8H7Cl2N (±0.9 kJ/mol):

isomer: enthalpy above the lowest of these (kJ/mol)
Clc1ccc([C@@H]2C[N@]2Cl)cc1: 10.8
Clc1ccc([C@@H]2C[N@@]2Cl)cc1: 0.0

C20H29N3O (±1.4 kJ/mol):

C#C[C@@H]1CCC[C@@]2(CC[C@@H]3N[C@@H](C#N)[C@@H]4CCC[C@H]4N3)OCC[C@@H]12: 15.6
C#C[C@@H]1CCC[C@@]2(CC[C@@H]3N[C@@H](C#N)[C@@H]4CCC[C@@H]4N3)OCC[C@H]12: 22.2
C#C[C@@H]1CCC[C@@]2(CC[C@H]3N[C@H](C#N)[C@H]4CCC[C@H]4N3)OCC[C@@H]12: 0.0
C#C[C@@H]1CCC[C@@]2(CC[C@H]3N[C@H](C#N)[C@@H]4CCC[C@H]4N3)OCC[C@@H]12: 8.2

C10H17NO4 (±1 kJ/mol):

CC[C@@H]1CC[C@@H](C(=O)OC)C[C@@H]1[N+](=O)[O-]: 3.0
CC[C@@H]1CC[C@H](C(=O)OC)C[C@@H]1[N+](=O)[O-]: 7.4
CC[C@@H]1CC[C@@H](C(=O)OC)C[C@H]1[N+](=O)[O-]: 0.0
CC[C@@H]1CC[C@H](C(=O)OC)C[C@H]1[N+](=O)[O-]: 10.0

C18H20 (±3 kJ/mol):

C=Cc1cc(-c2ccccc2)cc(C(C)(C)C)c1: 0.0
CCc1cccc(/C=C/CCc2ccccc2)c1: 16.2

C5H13N3O2S (±0.9 kJ/mol):

CS(=O)(=O)[C@@H]1NC[C@@H](CN)N1: 0.0
CS(=O)(=O)[C@@H]1NC[C@H](CN)N1: 6.7

C10H14N2O7 (±1.2 kJ/mol):

O=C(O)[C@@H]1CC[C@H]2[C@@H](C1)N(C(=O)O)C[C@]2(O)[N+](=O)[O-]: 1.0
O=C(O)[C@@H]1CC[C@H]2[C@H](C1)N(C(=O)O)C[C@@]2(O)[N+](=O)[O-]: 1.3
O=C(O)[C@@H]1CC[C@@H]2[C@@H](C1)N(C(=O)O)C[C@@]2(O)[N+](=O)[O-]: 1.6
O=C(O)[C@@H]1CC[C@@H]2[C@@H](C1)N(C(=O)O)C[C@]2(O)[N+](=O)[O-]: 0.0

C10H10O3 (±2 kJ/mol):

CC(=O)CC(=O)c1cccc(O)c1: 0.0
O=C(O)/C=C/[C@@H]1C[C@H]1c1ccco1: 131.8
O=C1C[C@@H](Oc2ccccc2)CO1: 14.9

C7H12BrNO (±0.8 kJ/mol):

CC(=O)[C@@H]1CCC[C@H](Br)N1: 23.1
CC(=O)[C@@H]1CCC[C@@H](Br)N1: 0.0